Calculated tautomeric equilibria (isolated molecules, 298.15 K, ±2 kJ/mol)

tautomer A	tautomer B	ΔH (A to B) (kJ/mol)	ΔG (A to B) (kJ/mol)
CN(C)c1cccc(NC=C(O)O)c1	CN(C)c1cccc(NCC(=O)O)c1	-87.4	-85.7
CN(C)c1cccc(N=CC(O)O)c1	CN(C)c1cccc(NCC(=O)O)c1	-88.0	-85.3
N=C(O)C1COC(C(F)(F)F)C1	NC(=O)C1COC(C(F)(F)F)C1	-50.7	-51.4
NC(O)=C1COC(C(F)(F)F)C1	NC(=O)C1COC(C(F)(F)F)C1	-101.5	-99.8
C=C(O)Oc1ccc(C(F)(F)F)o1	CC(=O)Oc1ccc(C(F)(F)F)o1	-110.6	-112.2